Isomers, computed (isolated molecules, 298.15 K)

**C13H23ClN2OS2 (±0.3 kcal/mol)**

isomer: enthalpy above the lowest of these (kcal/mol)
CN[C@@H]1S[C@@H](Cl)[C@@]2(/C=C\[C@@H](N)O)[C@H](C)S[C@@]12C(C)C: 0.0
CN[C@@H]1S[C@@H](Cl)[C@]2(/C=C\[C@@H](N)O)[C@@H](C)S[C@@]12C(C)C: 26.8
CN[C@@H]1S[C@H](Cl)[C@@]2(/C=C\[C@H](N)O)[C@@H](C)S[C@]12C(C)C: 29.3
CN[C@@H]1S[C@@H](Cl)[C@]2(/C=C\[C@H](N)O)[C@H](C)S[C@@]12C(C)C: 30.7

**C6H9NO3S (±0.5 kcal/mol)**

NC(=O)[C@@]1(C=O)CCOCS1: 0.0
Cc1cc(C)c(S(N)(=O)=O)o1: 11.1
CS(=O)(=O)c1cc(CN)co1: 27.4
O=C[C@@H]1CCCS[C@@H]1[N+](=O)[O-]: 61.9

**C6H12O4 (±0.5 kcal/mol)**

CCOCOCCC(=O)O: 0.0
COC[C@@H](O)COC(C)=O: 4.6
COC[C@@H](O)CC(=O)OC: 5.8
COC(COC(C)=O)OC: 10.5
COC[C@@H](O)[C@@H](O)[C@H]1CO1: 41.3

**C7H9F3 (±0.2 kcal/mol)**

C=CC[C@@H]1C[C@H]1C(F)(F)F: 0.0
C=CC[C@@H]1C[C@@H]1C(F)(F)F: 2.2